Conformers, computed (isolated molecules, atoms numbered as in the SMILES, hydrogens last, machine-learned potential, ±0.1 kcal/mol):

CC(=O)N[N@@]1C[C@@H]1B(O)O:

| conformer | shape | ΔE (kcal/mol) |
| --- | --- | --- |
| 1 | C1-C2-N4-N5 164°; C2-N4-N5-C6 75°; C6-C7-B8-O9 121°; C7-B8-O9-H18 -179°; C7-B8-O10-H19 -5° | 0.00 |
| 2 | C1-C2-N4-N5 -164°; C2-N4-N5-C6 -142°; C6-C7-B8-O9 147°; C7-B8-O9-H18 -180°; C7-B8-O10-H19 -179° | 6.44 |
| 3 | C1-C2-N4-N5 164°; C2-N4-N5-C6 74°; C6-C7-B8-O9 157°; C7-B8-O9-H18 -178°; C7-B8-O10-H19 -178° | 6.53 |

Fc1nnc(Oc2nncc3noc(F)c23)s1:

| conformer | shape | ΔE (kcal/mol) |
| --- | --- | --- |
| 1 | N4-C5-O6-C7 180°; C5-O6-C7-N8 0° | 0.00 |
| 2 | N4-C5-O6-C7 -107°; C5-O6-C7-N8 -4° | 2.39 |
| 3 | N4-C5-O6-C7 -5°; C5-O6-C7-N8 126° | 3.85 |

CCc1c(C(=O)C(=O)c2nnc(C#N)[nH]2)ncc2nnncc12:

| conformer | shape | ΔE (kcal/mol) |
| --- | --- | --- |
| 1 | C1-C2-C3-C4 92°; C3-C4-C5-O6 -18°; C4-C5-C7-O8 115°; C5-C7-C9-N10 0° | 0.00 |
| 2 | C1-C2-C3-C4 -88°; C3-C4-C5-O6 2°; C4-C5-C7-O8 101°; C5-C7-C9-N10 3° | 0.22 |
| 3 | C1-C2-C3-C4 -87°; C3-C4-C5-O6 3°; C4-C5-C7-O8 100°; C5-C7-C9-N10 4° | 0.23 |
| 4 | C1-C2-C3-C4 85°; C3-C4-C5-O6 5°; C4-C5-C7-O8 -107°; C5-C7-C9-N10 -1° | 0.24 |

C=C(C)[C@@H](O)/C=C\C(=O)S:

| conformer | shape | ΔE (kcal/mol) |
| --- | --- | --- |
| 1 | C1-C2-C4-O5 135°; C2-C4-O5-H17 -167°; C2-C4-C6-C7 169°; C6-C7-C8-O9 15°; C7-C8-S10-H20 -179°; hydrogen bond O5-H···O9 1.99 Å | 0.00 |
| 2 | C1-C2-C4-O5 -9°; C2-C4-O5-H17 -171°; C2-C4-C6-C7 104°; C6-C7-C8-O9 -8°; C7-C8-S10-H20 -180° | 0.76 |
| 3 | C1-C2-C4-O5 -120°; C2-C4-O5-H17 69°; C2-C4-C6-C7 -91°; C6-C7-C8-O9 3°; C7-C8-S10-H20 -179°; hydrogen bond O5-H···O9 1.81 Å | 0.91 |
| 4 | C1-C2-C4-O5 -3°; C2-C4-O5-H17 69°; C2-C4-C6-C7 -85°; C6-C7-C8-O9 -6°; C7-C8-S10-H20 -179°; hydrogen bond O5-H···O9 1.80 Å | 1.20 |
| 5 | C1-C2-C4-O5 -6°; C2-C4-O5-H17 -167°; C2-C4-C6-C7 161°; C6-C7-C8-O9 24°; C7-C8-S10-H20 3°; hydrogen bond O5-H···O9 2.06 Å | 1.33 |

CC(C)(CC(F)F)c1cn(B(O)O)cc1Cl:

| conformer | shape | ΔE (kcal/mol) |
| --- | --- | --- |
| 1 | C1-C2-C4-C5 73°; C2-C4-C5-F6 -68°; C1-C2-C8-C9 0°; C9-N10-B11-O12 180°; N10-B11-O12-H27 -1° | 0.00 |
| 2 | C1-C2-C4-C5 167°; C2-C4-C5-F6 -176°; C1-C2-C8-C9 118°; C9-N10-B11-O12 0°; N10-B11-O12-H27 180° | 1.07 |
| 3 | C1-C2-C4-C5 -179°; C2-C4-C5-F6 -74°; C1-C2-C8-C9 118°; C9-N10-B11-O12 -180°; N10-B11-O12-H27 -180° | 2.71 |
| 4 | C1-C2-C4-C5 -61°; C2-C4-C5-F6 -171°; C1-C2-C8-C9 120°; C9-N10-B11-O12 -180°; N10-B11-O12-H27 180° | 3.14 |

CC#CC(CSC)(OC)OC:

| conformer | shape | ΔE (kcal/mol) |
| --- | --- | --- |
| 1 | C3-C4-C5-S6 -73°; C4-C5-S6-C7 80°; C3-C4-O8-C9 58°; C3-C4-O10-C11 177° | 0.00 |
| 2 | C3-C4-C5-S6 68°; C4-C5-S6-C7 -175°; C3-C4-O8-C9 -177°; C3-C4-O10-C11 -58° | 0.23 |
| 3 | C3-C4-C5-S6 -165°; C4-C5-S6-C7 -68°; C3-C4-O8-C9 61°; C3-C4-O10-C11 61° | 0.41 |
| 4 | C3-C4-C5-S6 -62°; C4-C5-S6-C7 -89°; C3-C4-O8-C9 -10°; C3-C4-O10-C11 64° | 0.67 |
| 5 | C3-C4-C5-S6 -63°; C4-C5-S6-C7 -90°; C3-C4-O8-C9 -8°; C3-C4-O10-C11 64° | 0.68 |